## Enthalpies of homolysis (computed, gas phase, 298.15 K, from a machine-learned potential, ±1.9 kJ/mol)

### COCC(=O)NCCl

{"bond": "C-Cl", "radicals_formed": "[CH2]NC(=O)COC + [Cl]", "enthalpy_of_homolysis_kj_per_mol": 326}
{"bond": "C-O", "radicals_formed": "[CH3] + [O]CC(=O)NCCl", "enthalpy_of_homolysis_kj_per_mol": 352}
{"bond": "C-O", "radicals_formed": "C[O] + [CH2]C(=O)NCCl", "enthalpy_of_homolysis_kj_per_mol": 354}
{"bond": "C-C", "radicals_formed": "[CH2]OC + O=[C]NCCl", "enthalpy_of_homolysis_kj_per_mol": 363}
{"bond": "C-H", "radicals_formed": "CO[CH]C(=O)NCCl + [H]", "enthalpy_of_homolysis_kj_per_mol": 370}
{"bond": "C-H", "radicals_formed": "COCC(=O)N[CH]Cl + [H]", "enthalpy_of_homolysis_kj_per_mol": 396}
{"bond": "C-H", "radicals_formed": "[CH2]OCC(=O)NCCl + [H]", "enthalpy_of_homolysis_kj_per_mol": 408}
{"bond": "C-N", "radicals_formed": "COCC([NH])=O + [CH2]Cl", "enthalpy_of_homolysis_kj_per_mol": 411}
{"bond": "C-N", "radicals_formed": "COC[C]=O + [NH]CCl", "enthalpy_of_homolysis_kj_per_mol": 412}
{"bond": "N-H", "radicals_formed": "COCC(=O)[N]CCl + [H]", "enthalpy_of_homolysis_kj_per_mol": 476}

### CC(=O)OC=S

{"bond": "C-O", "radicals_formed": "C[C]=O + [O]C=S", "enthalpy_of_homolysis_kj_per_mol": 292}
{"bond": "C-O", "radicals_formed": "CC([O])=O + [CH]=S", "enthalpy_of_homolysis_kj_per_mol": 365}
{"bond": "C-C", "radicals_formed": "[CH3] + O=[C]OC=S", "enthalpy_of_homolysis_kj_per_mol": 396}
{"bond": "C-H", "radicals_formed": "CC(=O)O[C]=S + [H]", "enthalpy_of_homolysis_kj_per_mol": 405}
{"bond": "C-H", "radicals_formed": "[CH2]C(=O)OC=S + [H]", "enthalpy_of_homolysis_kj_per_mol": 411}

### CCCCN(C)C

{"bond": "C-N", "radicals_formed": "CCCC[N]C + [CH3]", "enthalpy_of_homolysis_kj_per_mol": 325}
{"bond": "C-N", "radicals_formed": "[CH2]CCC + C[N]C", "enthalpy_of_homolysis_kj_per_mol": 330}
{"bond": "C-C", "radicals_formed": "[CH2]CC + [CH2]N(C)C", "enthalpy_of_homolysis_kj_per_mol": 337}
{"bond": "C-C", "radicals_formed": "[CH2]C + [CH2]CN(C)C", "enthalpy_of_homolysis_kj_per_mol": 369}
{"bond": "C-C", "radicals_formed": "[CH3] + [CH2]CCN(C)C", "enthalpy_of_homolysis_kj_per_mol": 373}
{"bond": "C-H", "radicals_formed": "CCC[CH]N(C)C + [H]", "enthalpy_of_homolysis_kj_per_mol": 385}
{"bond": "C-H", "radicals_formed": "[CH2]N(C)CCCC + [H]", "enthalpy_of_homolysis_kj_per_mol": 386}
{"bond": "C-H", "radicals_formed": "CC[CH]CN(C)C + [H]", "enthalpy_of_homolysis_kj_per_mol": 412}
{"bond": "C-H", "radicals_formed": "C[CH]CCN(C)C + [H]", "enthalpy_of_homolysis_kj_per_mol": 412}
{"bond": "C-H", "radicals_formed": "[CH2]CCCN(C)C + [H]", "enthalpy_of_homolysis_kj_per_mol": 424}

### C=Cc1cnccc1O

{"bond": "O-H", "radicals_formed": "C=Cc1cnccc1[O] + [H]", "enthalpy_of_homolysis_kj_per_mol": 377}
{"bond": "C-H", "radicals_formed": "C=[C]c1cnccc1O + [H]", "enthalpy_of_homolysis_kj_per_mol": 425}
{"bond": "C-H", "radicals_formed": "C=Cc1[c]nccc1O + [H]", "enthalpy_of_homolysis_kj_per_mol": 448}
{"bond": "C-H", "radicals_formed": "[CH]=Cc1cnccc1O + [H]", "enthalpy_of_homolysis_kj_per_mol": 450}
{"bond": "C-H", "radicals_formed": "C=Cc1cn[c]cc1O + [H]", "enthalpy_of_homolysis_kj_per_mol": 452}
{"bond": "C-O", "radicals_formed": "C=Cc1[c]ccnc1 + [OH]", "enthalpy_of_homolysis_kj_per_mol": 468}
{"bond": "C-H", "radicals_formed": "C=Cc1cnc[c]c1O + [H]", "enthalpy_of_homolysis_kj_per_mol": 477}
{"bond": "C-C", "radicals_formed": "[CH]=C + Oc1[c]cncc1", "enthalpy_of_homolysis_kj_per_mol": 488}

### COCB(C)C

{"bond": "C-O", "radicals_formed": "C[O] + [CH2]B(C)C", "enthalpy_of_homolysis_kj_per_mol": 324}
{"bond": "C-O", "radicals_formed": "[CH3] + CB(C)C[O]", "enthalpy_of_homolysis_kj_per_mol": 331}
{"bond": "C-H", "radicals_formed": "CO[CH]B(C)C + [H]", "enthalpy_of_homolysis_kj_per_mol": 340}
{"bond": "C-H", "radicals_formed": "[CH2]OCB(C)C + [H]", "enthalpy_of_homolysis_kj_per_mol": 401}
{"bond": "C-H", "radicals_formed": "[CH2]B(C)COC + [H]", "enthalpy_of_homolysis_kj_per_mol": 404}
{"bond": "C-B", "radicals_formed": "[CH2]OC + C[B]C", "enthalpy_of_homolysis_kj_per_mol": 407}
{"bond": "C-B", "radicals_formed": "C[B]COC + [CH3]", "enthalpy_of_homolysis_kj_per_mol": 437}

### CC(O)(C#N)C(F)F

{"bond": "C-C", "radicals_formed": "C[C](O)C#N + F[CH]F", "enthalpy_of_homolysis_kj_per_mol": 330}
{"bond": "C-C", "radicals_formed": "[CH3] + N#C[C](O)C(F)F", "enthalpy_of_homolysis_kj_per_mol": 345}
{"bond": "C-O", "radicals_formed": "C[C](C#N)C(F)F + [OH]", "enthalpy_of_homolysis_kj_per_mol": 360}
{"bond": "C-H", "radicals_formed": "CC(O)(C#N)[C](F)F + [H]", "enthalpy_of_homolysis_kj_per_mol": 433}
{"bond": "C-H", "radicals_formed": "[CH2]C(O)(C#N)C(F)F + [H]", "enthalpy_of_homolysis_kj_per_mol": 438}
{"bond": "C-C", "radicals_formed": "C[C](O)C(F)F + [C]#N", "enthalpy_of_homolysis_kj_per_mol": 458}
{"bond": "O-H", "radicals_formed": "CC([O])(C#N)C(F)F + [H]", "enthalpy_of_homolysis_kj_per_mol": 463}
{"bond": "C-F", "radicals_formed": "CC(O)(C#N)[CH]F + [F]", "enthalpy_of_homolysis_kj_per_mol": 505}

### C#CC=O

{"bond": "C-H", "radicals_formed": "C#C[C]=O + [H]", "enthalpy_of_homolysis_kj_per_mol": 369}
{"bond": "C-C", "radicals_formed": "[C]#C + [CH]=O", "enthalpy_of_homolysis_kj_per_mol": 476}
{"bond": "C-H", "radicals_formed": "[C]#CC=O + [H]", "enthalpy_of_homolysis_kj_per_mol": 555}

### OCC=CC1CCC1

{"bond": "C-O", "radicals_formed": "[OH] + [CH2]C=CC1CCC1", "enthalpy_of_homolysis_kj_per_mol": 330}
{"bond": "C-H", "radicals_formed": "O[CH]C=CC1CCC1 + [H]", "enthalpy_of_homolysis_kj_per_mol": 334}
{"bond": "C-H", "radicals_formed": "OCC=C[C]1CCC1 + [H]", "enthalpy_of_homolysis_kj_per_mol": 354}
{"bond": "C-C", "radicals_formed": "[CH2]O + [CH]=CC1CCC1", "enthalpy_of_homolysis_kj_per_mol": 410}
{"bond": "C-H", "radicals_formed": "OCC=CC1C[CH]C1 + [H]", "enthalpy_of_homolysis_kj_per_mol": 420}
{"bond": "C-H", "radicals_formed": "OCC=CC1[CH]CC1 + [H]", "enthalpy_of_homolysis_kj_per_mol": 421}
{"bond": "C-C", "radicals_formed": "[CH]=CCO + [CH]1CCC1", "enthalpy_of_homolysis_kj_per_mol": 429}
{"bond": "O-H", "radicals_formed": "[O]CC=CC1CCC1 + [H]", "enthalpy_of_homolysis_kj_per_mol": 442}
{"bond": "C-H", "radicals_formed": "OCC=[C]C1CCC1 + [H]", "enthalpy_of_homolysis_kj_per_mol": 454}
{"bond": "C-H", "radicals_formed": "OC[C]=CC1CCC1 + [H]", "enthalpy_of_homolysis_kj_per_mol": 460}